# Proton affinities of C[Si](C)(C)CC(=O)OCBr, computed (gas phase, 298.15 K, machine-learned potential, ±2 kJ/mol)

ion formed: atom; proton affinity (kJ/mol)
C[Si](C)(C)CC(=[OH+])OCBr: O; 841